**Enthalpies of isomers, computed (gas phase, 298.15 K)**

C7H6N2O4 (±0.2 kcal/mol)

| isomer | relative enthalpy (kcal/mol) |
| --- | --- |
| N#C[C@@H]1C(=O)NC(=O)[C@@H]1CC(=O)O | 0.9 |
| N#C[C@@H]1C(=O)NC(=O)[C@H]1CC(=O)O | 0.0 |

C5H8O2S (±0.18 kcal/mol)

| isomer | relative enthalpy (kcal/mol) |
| --- | --- |
| O=C(O)C/C=C\CS | 1.1 |
| O=C(O)C/C=C/CS | 0.0 |

C17H18N6S (±1 kcal/mol)

| isomer | relative enthalpy (kcal/mol) |
| --- | --- |
| C(#C[C@@H]1C[C@H]2CCS[C@H]2C1)c1cnc(CNc2nccnn2)cn1 | 30.6 |
| S[C@@H]1CCCc2nnc(CCCc3ccc4ncnnc4c3)nc21 | 0.0 |